Geometry, computed (gas phase, Å, at the energy minimum):

**CC/C=C\C(N)=O, C5H9NO**

Rotational constants (GHz): 5.696, 1.585, 1.337

16
C5H9NO
C -0.90 1.65 -1.38
C -0.59 1.40 0.10
C -1.01 0.03 0.51
C -0.24 -1.07 0.60
C 1.21 -1.11 0.30
N 1.84 -2.24 0.74
O 1.82 -0.25 -0.32
H -1.96 1.47 -1.60
H -0.31 0.98 -2.00
H -0.67 2.67 -1.66
H -1.14 2.13 0.71
H 0.47 1.55 0.27
H -2.06 -0.10 0.75
H -0.70 -2.00 0.91
H 2.84 -2.27 0.67
H 1.39 -2.84 1.41

**CC/C=C/CC1CCC1, C9H16**

Rotational constants (GHz): 3.614, 0.664, 0.589

25
C9H16
C -0.32 0.31 3.66
C 0.98 -0.13 3.01
C 1.08 0.33 1.59
C 1.17 -0.48 0.53
C 1.22 -0.03 -0.89
C 0.00 -0.50 -1.67
C -1.37 0.12 -1.34
C -1.70 0.08 -2.85
C -0.19 -0.02 -3.13
H -0.37 0.00 4.71
H -1.18 -0.11 3.14
H -0.43 1.40 3.63
H 1.07 -1.22 3.04
H 1.82 0.27 3.58
H 1.05 1.40 1.42
H 1.19 -1.56 0.70
H 2.12 -0.42 -1.38
H 1.27 1.06 -0.93
H -0.07 -1.59 -1.63
H -2.03 -0.41 -0.65
H -1.25 1.15 -0.99
H -2.21 -0.85 -3.11
H -2.25 0.92 -3.27
H 0.15 -0.67 -3.93
H 0.25 0.97 -3.26